Geometry, calculated (isolated molecules, Å, at the energy minimum)

27
C10H12N4S
H -2.0758 0.3130 -3.7725
H 0.5794 1.7451 0.5590
C -0.4876 1.6945 0.3501
N -0.6247 1.2451 -1.0258
N 1.3456 -0.3314 2.0363
H -2.2547 0.8896 1.2692
C 0.6148 -1.0505 1.1861
C -1.4378 0.5278 -2.9331
C 0.3184 0.5800 -1.7354
C 2.5070 -2.3368 0.5561
N 2.6492 -0.5818 2.1844
H -0.8996 2.6984 0.4344
H -3.0598 3.1740 -1.7260
H 4.2649 -1.6963 1.6471
H -1.3831 -1.3135 1.8440
H 1.3217 0.4580 -1.3610
C 3.2080 -1.5533 1.4733
N -0.1286 0.1328 -2.8909
H 0.5500 -2.6182 -0.2952
C -1.7745 1.2194 -1.7948
H -1.2236 -1.0289 0.1253
C -1.1754 0.7571 1.3385
H -0.8644 1.0478 2.3408
C 1.1669 -2.0746 0.4067
S -3.2945 1.9225 -1.3063
H 3.0087 -3.1059 -0.0126
C -0.8505 -0.7140 1.1023

Structure: Sc1cncn1CCCc1cccnn1

46
C18H22N4OS
H 1.7399 -1.4106 -0.7259
C 0.7282 -3.2633 -1.1174
H -0.3760 -4.4152 4.0259
C 0.8725 5.6486 -1.8106
H 1.4265 -3.6863 -1.8377
C 0.8586 1.0434 -0.2509
C -0.3812 -0.9223 -0.6642
C -2.7309 -0.4468 -0.6180
C -1.1907 -2.9015 2.6654
C -0.8180 -1.1152 0.8151
C 2.9531 6.8357 -0.6227
C -0.4140 -4.1749 2.9652
H 0.9017 -1.4797 -2.2535
H -0.8628 -5.0221 2.4318
H -2.9106 -1.2914 1.3917
N 2.2088 7.5979 -1.4307
H -2.3369 0.3605 1.3722
H -0.3487 3.7174 -2.1708
C -1.6797 -1.2023 -1.4252
C 1.4948 3.5737 -0.6534
H 1.4567 -2.1966 1.2904
O 1.0918 -3.8380 0.1320
C 0.7643 -3.0453 1.2661
H 1.5338 -4.6043 2.3277
H -0.1814 -0.5280 1.4811
H -1.8941 -2.2720 -1.4231
N -0.0760 0.5030 -0.9292
H 1.4315 0.5237 0.5205
C -2.2753 -0.5923 0.8493
N 0.9156 -3.8194 2.4738
N 2.7675 5.5527 -0.3463
C 1.1802 6.9960 -2.0146
H -1.2401 -3.2133 0.5598
H 0.5686 7.6004 -2.6738
H -1.6034 -0.8688 -2.4593
H -0.8992 -2.1182 3.3680
H -3.7380 -0.8254 -0.7816
H -0.2725 -3.6009 -1.4015
H 3.7946 7.3162 -0.1439
H -2.2688 -3.0377 2.7200
S -0.5137 4.9643 -2.6313
C -0.6960 -2.5671 1.2557
H -2.7175 0.6019 -0.9098
C 1.2014 2.4116 -0.4816
C 0.8121 -1.7410 -1.1957
C 1.7235 4.9529 -0.9389

Structure: Sc1cncnc1C#C/C=N/[C@]12CCC[C@H]1[C@@H]1CCN[C@H]1OCC2